Reaction energies (calculated, isolated molecules, 298.15 K, machine-learned potential, ±2 kJ/mol)

| reaction | ΔH (kJ/mol) | ΔG (kJ/mol) |
| --- | --- | --- |
| C=CC[Si](C)(C)C + O (water) ⇌ CC(O)C[Si](C)(C)C | -47.3 | 1.0 |
| C=CC[Si](C)(C)C + ClCl (chlorine) ⇌ C=CC[Si](C)(C)CCl + Cl (hydrogen chloride) | -109.2 | -106.2 |
| C=CC[Si](C)(C)C + Br (hydrogen bromide) ⇌ C[Si](C)(C)CCCBr | -66.0 | -22.0 |
| C=CC[Si](C)(C)C + [H][H] (hydrogen) ⇌ CCC[Si](C)(C)C | -118.3 | -82.8 |